# Bond dissociation enthalpies (calculated, gas phase, 298.15 K, machine-learned potential, ±2 kJ/mol)

## C=CC(SC=COc1ccccc1)C1CC1

| bond | radicals formed | bond dissociation enthalpy (kJ/mol) |
| --- | --- | --- |
| C-C | [CH]=C + [CH](SC=COc1ccccc1)C1CC1 | 392 |
| C-S | C=C[CH]C1CC1 + [S]C=COc1ccccc1 | 200 |
| C-S | C=CC([S])C1CC1 + [CH]=COc1ccccc1 | 375 |
| C-O | [CH]=CSC(C=C)C1CC1 + [O]c1ccccc1 | 332 |
| C-O | C=CC(SC=C[O])C1CC1 + [c]1ccccc1 | 291 |
| C-C | C=C[CH]SC=COc1ccccc1 + [CH]1CC1 | 342 |
| C-H | [CH]=CC(SC=COc1ccccc1)C1CC1 + [H] | 467 |
| C-H | C=[C]C(SC=COc1ccccc1)C1CC1 + [H] | 459 |
| C-H | C=C[C](SC=COc1ccccc1)C1CC1 + [H] | 339 |
| C-H | C=CC(S[C]=COc1ccccc1)C1CC1 + [H] | 433 |
| C-H | C=CC(SC=[C]Oc1ccccc1)C1CC1 + [H] | 454 |
| C-H | C=CC(SC=COc1[c]cccc1)C1CC1 + [H] | 475 |
| C-H | C=CC(SC=COc1c[c]ccc1)C1CC1 + [H] | 471 |
| C-H | C=CC(SC=COc1cc[c]cc1)C1CC1 + [H] | 475 |
| C-H | C=CC(SC=COc1ccccc1)[C]1CC1 + [H] | 450 |
| C-H | C=CC(SC=COc1ccccc1)C1[CH]C1 + [H] | 456 |

## NCc1cc(=O)cco1

| bond | radicals formed | bond dissociation enthalpy (kJ/mol) |
| --- | --- | --- |
| C-N | [NH2] + [CH2]c1cc(=O)cco1 | 310 |
| C-C | [CH2]N + O=c1c[c]occ1 | 413 |
| N-H | [NH]Cc1cc(=O)cco1 + [H] | 422 |
| C-H | N[CH]c1cc(=O)cco1 + [H] | 335 |
| C-H | NCc1[c]c(=O)cco1 + [H] | 485 |
| C-H | NCc1cc(=O)[c]co1 + [H] | 487 |
| C-H | NCc1cc(=O)c[c]o1 + [H] | 471 |

## C#CCCCOP(=O)(O)O

| bond | radicals formed | bond dissociation enthalpy (kJ/mol) |
| --- | --- | --- |
| C-C | [C]#C + [CH2]CCOP(=O)(O)O | 530 |
| C-C | C#C[CH2] + [CH2]COP(=O)(O)O | 340 |
| C-C | C#CC[CH2] + [CH2]OP(=O)(O)O | 390 |
| C-O | C#CCC[CH2] + [O]P(=O)(O)O | 398 |
| O-P | C#CCCC[O] + O=[P](O)O | 477 |
| O-P | C#CCCCO[P](=O)O + [OH] | 521 |
| C-H | [C]#CCCCOP(=O)(O)O + [H] | 558 |
| C-H | C#C[CH]CCOP(=O)(O)O + [H] | 381 |
| C-H | C#CC[CH]COP(=O)(O)O + [H] | 423 |
| C-H | C#CCC[CH]OP(=O)(O)O + [H] | 410 |
| O-H | C#CCCCOP([O])(=O)O + [H] | 482 |

## OCc1csc(O)n1

| bond | radicals formed | bond dissociation enthalpy (kJ/mol) |
| --- | --- | --- |
| C-O | [OH] + [CH2]c1csc(O)n1 | 340 |
| C-C | [CH2]O + Oc1n[c]cs1 | 432 |
| C-O | OCc1cs[c]n1 + [OH] | 474 |
| O-H | [O]Cc1csc(O)n1 + [H] | 441 |
| C-H | O[CH]c1csc(O)n1 + [H] | 340 |
| C-H | OCc1[c]sc(O)n1 + [H] | 498 |
| O-H | [O]c1nc(CO)cs1 + [H] | 329 |

## Fc1nnsc1Cl

| bond | radicals formed | bond dissociation enthalpy (kJ/mol) |
| --- | --- | --- |
| C-F | [F] + Clc1[c]nns1 | 529 |
| C-Cl | Fc1[c]snn1 + [Cl] | 405 |

## CSC=CC1CC1S(C)(=O)=O

| bond | radicals formed | bond dissociation enthalpy (kJ/mol) |
| --- | --- | --- |
| C-S | [CH3] + CS(=O)(=O)C1CC1C=C[S] | 280 |
| C-S | C[S] + [CH]=CC1CC1S(C)(=O)=O | 362 |
| C-C | [CH]=CSC + CS(=O)(=O)C1[CH]C1 | 473 |
| C-S | CSC=CC1[CH]C1 + C[S](=O)=O | 347 |
| C-S | CSC=CC1CC1[S](=O)=O + [CH3] | 310 |
| C-H | [CH2]SC=CC1CC1S(C)(=O)=O + [H] | 397 |
| C-H | CS[C]=CC1CC1S(C)(=O)=O + [H] | 435 |
| C-H | CSC=[C]C1CC1S(C)(=O)=O + [H] | 458 |
| C-H | CSC=C[C]1CC1S(C)(=O)=O + [H] | 391 |
| C-H | CSC=CC1[CH]C1S(C)(=O)=O + [H] | 456 |
| C-H | CSC=CC1C[C]1S(C)(=O)=O + [H] | 447 |
| C-H | [CH2]S(=O)(=O)C1CC1C=CSC + [H] | 437 |